Computed electron affinities of radicals (isolated molecules, 298.15 K, ±0.5 kcal/mol)

radical	anion	electron affinity (kcal/mol)
[O]C(=O)N1CC(S)CC1=O	O=C([O-])N1CC(S)CC1=O	91.2
O=C(O)N1CC([S])CC1=O	O=C(O)N1CC([S-])CC1=O	68.9
O=C(O)N1CC(S)[CH]C1=O	O=C(O)N1CC(S)[CH-]C1=O	67.7
[O]CN1CC(Br)CC1=O	O=C1CC(Br)CN1C[O-]	62.1
[O]N1CC(Br)CC1=O	O=C1CC(Br)CN1[O-]	46.0
O=C1CC(Br)CN1[S]	O=C1CC(Br)CN1[S-]	54.6
O=C1[CH]C(C(F)(F)F)CN1	O=C1[CH-]C(C(F)(F)F)CN1	46.4
O=C1CC(C(F)(F)F)C[N]1	O=C1CC(C(F)(F)F)C[N-]1	69.8
O=C1[CH]C(C(F)(F)F)CN1C1CC1	O=C1[CH-]C(C(F)(F)F)CN1C1CC1	47.1
O=C1[CH]C(C(F)(F)F)CN1CO	O=C1[CH-]C(C(F)(F)F)CN1CO	53.9
[O]CN1CC(C(F)(F)F)CC1=O	O=C1CC(C(F)(F)F)CN1C[O-]	63.5